A distorted molecule, calculated positions (Å) and forces (meV/Å, ±9). Atoms in the order of the SMILES, hydrogens last

C=CCN(OC(F)(F)F)C(=O)O

Energy above the relaxed shape: 251 meV

C1: at (-2.353, 0.387, -1.460); force (-16, -18, -33)
C2: at (-1.738, -0.405, -0.586); force (-4, 4, 12)
C3: at (-1.033, 0.113, 0.627); force (50, 87, -18)
N4: at (0.406, -0.169, 0.623); force (-567, 270, 185)
O5: at (1.052, 0.459, -0.463); force (-65, 77, 14)
C6: at (1.828, 1.484, -0.003); force (-73, -31, -3)
F7: at (2.765, 1.082, 0.839); force (14, 12, 5)
F8: at (2.394, 2.018, -1.066); force (23, 15, -14)
F9: at (1.106, 2.416, 0.615); force (12, 7, 7)
C10: at (0.789, -1.493, 0.795); force (-755, 1197, -29)
O11: at (0.110, -2.287, 1.393); force (293, -253, -53)
O12: at (1.981, -1.655, 0.268); force (1463, -4536, 850)
H13: at (-2.365, 1.461, -1.329); force (-1, 8, 5)
H14: at (-2.863, -0.014, -2.324); force (9, 6, 14)
H15: at (-1.730, -1.480, -0.726); force (-5, -5, -8)
H16: at (-1.408, -0.356, 1.533); force (-1, 2, 0)
H17: at (-1.143, 1.191, 0.716); force (-28, -11, 4)
H18: at (2.186, -2.663, 0.523); force (-353, 3170, -938)